Computed proton affinities of COC(=O)c1cocc1SC (gas phase, 298.15 K, ±0.5 kcal/mol)

ion formed,atom,proton affinity (kcal/mol)
COC(=[OH+])c1cocc1SC,O,211.3
COC(=O)c1cocc1[SH+]C,S,202.5
C[OH+]C(=O)c1cocc1SC,O,193.3